## Effects of one substituent, calculated (gas phase, 298.15 K, machine-learned potential, ±2 kJ/mol)

### Bond dissociation enthalpy

substituent: molecule; product; bond dissociation enthalpy (kJ/mol)
tert-butyl: CC(C)(C)CC(N)(N)C#N; [CH2]C(C)(C)C + N#C[C](N)N; 291
silyl: N#CC(N)(N)C[SiH3]; N#C[C](N)N + [CH2][SiH3]; 291
dihydroxyboryl: N#CC(N)(N)CB(O)O; N#C[C](N)N + [CH2]B(O)O; 301
ethyl: CCCC(N)(N)C#N; [CH2]CC + N#C[C](N)N; 304
H: CC(N)(N)C#N; [CH3] + N#C[C](N)N; 306
allyl: C=CCCC(N)(N)C#N; [CH2]CC=C + N#C[C](N)N; 306

substituent: molecule; product; bond dissociation enthalpy (kJ/mol)
hydroxymethyl: CC(=O)NCC(O)(O)CO; CC(=O)N[CH]C(O)(O)CO + [H]; 401
4-chlorophenyl: CC(=O)NCC(O)(O)c1ccc(Cl)cc1; CC(=O)N[CH]C(O)(O)c1ccc(Cl)cc1 + [H]; 403
2-furyl: CC(=O)NCC(O)(O)c1ccco1; CC(=O)N[CH]C(O)(O)c1ccco1 + [H]; 403
H: CC(=O)NCC(O)O; CC(=O)N[CH]C(O)O + [H]; 403
2-oxopropyl: CC(=O)CC(O)(O)CNC(C)=O; CC(=O)CC(O)(O)[CH]NC(C)=O + [H]; 404
methoxy: COC(O)(O)CNC(C)=O; COC(O)(O)[CH]NC(C)=O + [H]; 410
cyano: CC(=O)NCC(O)(O)C#N; CC(=O)N[CH]C(O)(O)C#N + [H]; 410

### Oxime formation with NO

substituent: molecule; product; reaction enthalpy (kJ/mol)
methoxy: COC(CC=O)CCO; COC(CC=NO)CCO + O; -59
cyclobutyl: O=CCC(CCO)C1CCC1; OCCC(CC=NO)C1CCC1 + O; -56
trifluoromethoxy: O=CCC(CCO)OC(F)(F)F; OCCC(CC=NO)OC(F)(F)F + O; -54
H: O=CCCCCO; OCCCCC=NO + O; -53
aminomethyl: NCC(CC=O)CCO; NCC(CC=NO)CCO + O; -51
methyl: CC(CC=O)CCO; CC(CC=NO)CCO + O; -45
dimethylphosphino: CP(C)C(CC=O)CCO; CP(C)C(CC=NO)CCO + O; -43
dihydroxyboryl: O=CCC(CCO)B(O)O; OCCC(CC=NO)B(O)O + O; -42